Computed electron affinities of radicals (isolated molecules, 298.15 K, ±2 kJ/mol)

radical: anion, electron affinity (kJ/mol)
CC(C)c1ccc(C[O])cc1C(C)(C)C: CC(C)c1ccc(C[O-])cc1C(C)(C)C, 204
COC[C](C#N)SC: COC[C-](C#N)SC, 191
[CH2]C(=O)Oc1cscc1S: [CH2-]C(=O)Oc1cscc1S, 231
CC(=O)Oc1cscc1[S]: CC(=O)Oc1cscc1[S-], 250
[O]CC1CCCC(C=O)O1: O=CC1CCCC(C[O-])O1, 213